Computed proton affinities (gas phase, 298.15 K, machine-learned potential, ±2 kJ/mol):

**C=CNC(C#CC)C=C**

ion formed,atom,proton affinity (kJ/mol)
C=C[NH2+]C(C#CC)C=C,N,913

**C=CNC(C#N)C=C**

ion formed,atom,proton affinity (kJ/mol)
C=C[NH2+]C(C#N)C=C,N,847
C=CNC(C#[NH+])C=C,N,798